Computed positions (Å), displacements from the relaxed shape (Å), forces (kcal/mol/Å, ±0.2) and work on the way back, half of force times distance (kcal/mol), distorted molecules. Atoms in the order of the SMILES, hydrogens last

# ClC[C@@H](Br)Cc1ccccc1

Cl1: at (0.539, -2.111, 2.704); moved by (-0.036, -0.039, 0.002); force (7.1, -5.6, 24.5); work (0.0)
C2: at (-0.466, -2.271, 1.280); moved by (-0.085, -0.105, 0.091); force (101.7, 55.8, -41.1); work (9.1)
C3: at (0.569, -2.150, 0.013); moved by (0.022, 0.008, 0.018); force (-59.0, 6.8, 16.6); work (0.5)
Br4: at (-0.705, -2.708, -1.361); moved by (-0.128, -0.152, 0.199); force (6.5, 5.7, -18.6); work (2.7)
C5: at (1.428, -0.877, -0.246); moved by (0.096, -0.012, -0.030); force (-182.5, 22.3, -161.4); work (6.5)
C6: at (0.527, 0.438, -0.379); moved by (0.032, 0.055, -0.085); force (144.2, -161.3, 368.4); work (17.8)
C7: at (0.145, 1.106, 1.056); moved by (-0.014, 0.024, 0.190); force (-89.3, 25.8, -452.1); work (42.0)
C8: at (-0.463, 2.141, 0.667); moved by (0.172, -0.082, -0.136); force (-121.1, 147.2, 229.1); work (32.0)
C9: at (-1.087, 2.643, -0.438); moved by (0.011, -0.040, -0.015); force (-66.6, 150.8, 64.5); work (3.9)
C10: at (-0.650, 2.056, -1.448); moved by (0.106, 0.054, 0.139); force (-34.5, -64.9, -244.2); work (20.6)
C11: at (0.107, 0.825, -1.414); moved by (0.072, -0.035, 0.107); force (-107.5, 113.2, -278.0); work (20.7)
H12: at (-1.009, -3.131, 1.246); moved by (-0.059, -0.043, 0.011); force (-23.7, -57.1, 1.0); work (-1.9)
H13: at (-1.080, -1.437, 1.285); moved by (-0.028, -0.125, 0.111); force (-31.0, 34.7, -4.4); work (2.0)
H14: at (1.247, -2.939, 0.099); moved by (0.015, 0.061, 0.049); force (20.4, -33.6, 2.3); work (0.8)
H15: at (1.935, -0.929, -1.209); moved by (0.007, 0.048, -0.088); force (8.6, -13.5, 8.6); work (0.7)
H16: at (1.945, -0.902, 0.525); moved by (-0.082, -0.116, -0.098); force (126.9, 13.6, 155.9); work (13.6)
H17: at (0.554, 0.783, 1.718); moved by (0.030, 0.051, -0.106); force (178.4, -140.2, 329.7); work (18.4)
H18: at (-0.902, 2.646, 1.861); moved by (-0.016, -0.105, 0.149); force (24.2, -8.6, -76.3); work (5.4)
H19: at (-1.768, 3.725, -0.585); moved by (-0.054, 0.155, -0.110); force (48.2, -82.5, 25.2); work (9.1)
H20: at (-1.234, 2.368, -2.482); moved by (-0.130, 0.008, 0.064); force (48.3, -21.1, 50.3); work (1.6)
H21: at (0.268, 0.246, -2.326); moved by (-0.030, -0.088, 0.102); force (0.6, 12.3, -0.1); work (0.6)

Sum of the work: 205.9 kcal/mol. Energy above the relaxed shape: 201.7 kcal/mol

# CC(=O)[C@H]1CC[C@H](F)CC1

C1: at (-2.739, 1.546, 0.448); moved by (-0.017, 0.034, 0.000); force (9.0, -47.9, -17.8); work (0.9)
C2: at (-1.565, 0.769, 1.078); moved by (0.017, 0.004, -0.010); force (-25.0, 24.5, 13.4); work (0.2)
O3: at (-1.412, 0.794, 2.290); moved by (0.007, 0.039, 0.001); force (4.5, -7.1, -19.6); work (0.1)
C4: at (-0.629, 0.067, 0.128); moved by (-0.001, 0.024, -0.025); force (-1.2, -31.3, 15.2); work (0.6)
C5: at (0.465, 1.015, -0.283); moved by (0.002, -0.013, 0.008); force (15.3, 7.5, -21.4); work (0.1)
C6: at (1.496, 0.336, -1.229); moved by (0.026, -0.015, -0.012); force (-32.7, 16.7, 28.0); work (0.7)
C7: at (2.054, -0.852, -0.545); moved by (-0.015, 0.010, -0.003); force (27.7, -12.8, 2.4); work (0.3)
F8: at (2.952, -1.463, -1.452); moved by (0.004, 0.022, -0.026); force (-8.7, -3.5, 7.4); work (0.2)
C9: at (0.992, -1.832, -0.102); moved by (-0.015, 0.017, 0.015); force (-5.4, -13.7, -31.6); work (0.3)
C10: at (-0.012, -1.179, 0.807); moved by (-0.014, -0.002, -0.007); force (-14.7, 2.8, 17.1); work (0.0)
H11: at (-3.227, 2.140, 1.182); moved by (-0.011, -0.002, 0.002); force (-7.2, 10.5, 10.7); work (0.0)
H12: at (-2.367, 2.130, -0.393); moved by (0.001, 0.018, -0.002); force (-3.8, 2.1, -0.4); work (0.0)
H13: at (-3.451, 0.762, 0.038); moved by (-0.016, -0.029, -0.008); force (16.1, 23.0, 9.0); work (0.5)
H14: at (-1.177, -0.275, -0.771); moved by (0.011, -0.009, -0.034); force (2.1, 6.6, 7.3); work (0.1)
H15: at (0.998, 1.404, 0.579); moved by (0.025, 0.006, -0.024); force (-1.6, -0.4, 7.3); work (0.1)
H16: at (0.025, 1.869, -0.794); moved by (0.000, -0.025, -0.004); force (1.3, 3.9, -1.7); work (0.0)
H17: at (0.988, 0.057, -2.126); moved by (0.013, 0.033, 0.009); force (-6.4, -9.7, -16.3); work (0.3)
H18: at (2.241, 1.049, -1.481); moved by (-0.022, 0.005, 0.017); force (19.1, 11.8, -5.0); work (0.2)
H19: at (2.693, -0.575, 0.318); moved by (0.030, -0.021, -0.006); force (-10.5, 0.8, -7.5); work (0.1)
H20: at (1.462, -2.668, 0.389); moved by (-0.013, 0.036, 0.017); force (4.7, -7.7, 4.2); work (0.1)
H21: at (0.476, -2.247, -1.013); moved by (-0.030, -0.029, 0.002); force (10.9, 9.6, 15.7); work (0.3)
H22: at (0.485, -0.877, 1.748); moved by (-0.007, -0.021, 0.013); force (-6.5, 1.0, -8.9); work (0.0)
H23: at (-0.806, -1.905, 1.111); moved by (-0.034, -0.019, 0.004); force (12.8, 13.1, -7.5); work (0.4)

Sum of the work: 5.6 kcal/mol. Energy above the relaxed shape: 5.6 kcal/mol